Bonds broken and formed (computed, gas phase, 298.15 K, bond dissociation enthalpies in kJ/mol, ±2 kJ/mol):

CCC(=O)C=C(O)C(F)(F)F + CCl -> CCC + O=C(Cl)C=C(O)C(F)(F)F: ΔH -6.2 kJ/mol
  broken: C-C in CCC(=O)C=C(O)C(F)(F)F 376.0, C-Cl in CCl 349.7
  formed: C-C in CCC 372.4, C-Cl in O=C(Cl)C=C(O)C(F)(F)F 359.5